**Conformers, computed (gas phase, atoms numbered as in the SMILES, hydrogens last, ±0.4 kJ/mol)**

N#C[C@@H]([C@H]1CN1)N(C(N)=O)C(F)(F)F:

conformer  shape                                                                                          energy above the lowest (kJ/mol)
1          C2-C3-C4-C5 -152°; C2-C3-N7-C8 131°; C3-N7-C8-N9 177°; N7-C8-N9-H20 21°; C3-N7-C11-F12 140°    0.0
2          C2-C3-C4-C5 -151°; C2-C3-N7-C8 117°; C3-N7-C8-N9 -173°; N7-C8-N9-H20 -17°; C3-N7-C11-F12 103°  2.3
3          C2-C3-C4-C5 -39°; C2-C3-N7-C8 114°; C3-N7-C8-N9 -176°; N7-C8-N9-H20 -173°; C3-N7-C11-F12 106°  6.6
4          C2-C3-C4-C5 -150°; C2-C3-N7-C8 131°; C3-N7-C8-N9 175°; N7-C8-N9-H20 173°; C3-N7-C11-F12 142°   7.2
5          C2-C3-C4-C5 -148°; C2-C3-N7-C8 -76°; C3-N7-C8-N9 38°; N7-C8-N9-H20 31°; C3-N7-C11-F12 -159°    10.1

N#C[C@@H](C=O)N(CN)c1nc(NN)ccc1C#CN:

conformer  shape                                                                                       energy above the lowest (kJ/mol)
1          C2-C3-C4-O5 -29°; C2-C3-N6-C7 98°; C3-N6-C7-N8 66°; N6-C7-N8-H24 -163°; C3-N6-C9-N10 -135°  0.0
2          C2-C3-C4-O5 180°; C2-C3-N6-C7 76°; C3-N6-C7-N8 93°; N6-C7-N8-H24 -62°; C3-N6-C9-N10 4°      3.3
3          C2-C3-C4-O5 -21°; C2-C3-N6-C7 -53°; C3-N6-C7-N8 95°; N6-C7-N8-H24 -67°; C3-N6-C9-N10 8°     3.9
4          C2-C3-C4-O5 -8°; C2-C3-N6-C7 -47°; C3-N6-C7-N8 85°; N6-C7-N8-H24 56°; C3-N6-C9-N10 -144°    4.5

N#C[C@@H](C[C@@H]1CCS[C@H](C#N)[C@@H]1C(=O)O)C(F)F:

conformer  shape                                                                                                                                                       energy above the lowest (kJ/mol)
1          C2-C3-C4-C5 -70°; C3-C4-C5-C6 -80°; C9-C12-C13-O14 6°; C12-C13-O15-H29 -179°; C2-C3-C16-F17 57°; C4 on C5 axial; C10 on C9 axial; C13 on C12 equatorial     0.0
2          C2-C3-C4-C5 -58°; C3-C4-C5-C6 -73°; C9-C12-C13-O14 5°; C12-C13-O15-H29 -179°; C2-C3-C16-F17 60°; C4 on C5 axial; C10 on C9 axial; C13 on C12 equatorial     2.4
3          C2-C3-C4-C5 -49°; C3-C4-C5-C6 -60°; C9-C12-C13-O14 -149°; C12-C13-O15-H29 178°; C2-C3-C16-F17 177°; C4 on C5 axial; C10 on C9 axial; C13 on C12 equatorial  2.5
4          C2-C3-C4-C5 74°; C3-C4-C5-C6 -63°; C9-C12-C13-O14 6°; C12-C13-O15-H29 -178°; C2-C3-C16-F17 -178°; C4 on C5 axial; C10 on C9 axial; C13 on C12 equatorial    7.1
5          C2-C3-C4-C5 -53°; C3-C4-C5-C6 -53°; C9-C12-C13-O14 -9°; C12-C13-O15-H29 -180°; C2-C3-C16-F17 59°                                                            13.0

N#C[C@@H](C[C@H]1CCS[C@H](C#N)[C@H]1C(=O)O)C(F)F:

conformer  shape                                                                                                                                                           energy above the lowest (kJ/mol)
1          C2-C3-C4-C5 -45°; C3-C4-C5-C6 167°; C9-C12-C13-O14 30°; C12-C13-O15-H29 -176°; C2-C3-C16-F17 176°; C4 on C5 axial; C10 on C9 equatorial; C13 on C12 equatorial  0.0
2          C2-C3-C4-C5 -83°; C3-C4-C5-C6 61°; C9-C12-C13-O14 21°; C12-C13-O15-H29 -179°; C2-C3-C16-F17 172°; C4 on C5 axial; C10 on C9 equatorial; C13 on C12 equatorial   0.3
3          C2-C3-C4-C5 55°; C3-C4-C5-C6 111°; C9-C12-C13-O14 34°; C12-C13-O15-H29 -171°; C2-C3-C16-F17 178°; C4 on C5 axial; C10 on C9 equatorial; C13 on C12 equatorial   1.2
4          C2-C3-C4-C5 -81°; C3-C4-C5-C6 62°; C9-C12-C13-O14 27°; C12-C13-O15-H29 -179°; C2-C3-C16-F17 -62°; C4 on C5 axial; C10 on C9 equatorial; C13 on C12 equatorial   3.4
5          C2-C3-C4-C5 -62°; C3-C4-C5-C6 171°; C9-C12-C13-O14 44°; C12-C13-O15-H29 -178°; C2-C3-C16-F17 173°                                                               8.2

N#C[C@@H]1SCC[C@H](C[C@H](C#N)C(F)F)[C@@H]1C(=O)O:

conformer  shape                                                                                                                                                            energy above the lowest (kJ/mol)
1          C6-C7-C8-C9 -179°; C7-C8-C9-C10 -65°; C8-C9-C12-F13 60°; C7-C15-C16-O17 -125°; C15-C16-O18-H30 -177°; C2 on C3 axial; C8 on C7 axial; C16 on C15 equatorial      0.0
2          C6-C7-C8-C9 104°; C7-C8-C9-C10 -57°; C8-C9-C12-F13 -61°; C7-C15-C16-O17 18°; C15-C16-O18-H30 -179°; C2 on C3 axial; C8 on C7 axial; C16 on C15 equatorial        1.2
3          C6-C7-C8-C9 -179°; C7-C8-C9-C10 -47°; C8-C9-C12-F13 -58°; C7-C15-C16-O17 87°; C15-C16-O18-H30 -3°; C2 on C3 equatorial; C8 on C7 equatorial; C16 on C15 axial    7.9
4          C6-C7-C8-C9 62°; C7-C8-C9-C10 -179°; C8-C9-C12-F13 -76°; C7-C15-C16-O17 -137°; C15-C16-O18-H30 179°; C2 on C3 axial; C8 on C7 axial; C16 on C15 equatorial       11.9
5          C6-C7-C8-C9 178°; C7-C8-C9-C10 -48°; C8-C9-C12-F13 -175°; C7-C15-C16-O17 88°; C15-C16-O18-H30 -178°; C2 on C3 equatorial; C8 on C7 equatorial; C16 on C15 axial  12.4

N#C[C@@H](CCC[C@@H]1CSCC[C@@H]2ONC[C@@H]12)Sc1nnns1:

conformer  shape                                                                                          energy above the lowest (kJ/mol)
1          C2-C3-C4-C5 179°; C3-C4-C5-C6 -176°; C4-C5-C6-C7 165°; C5-C6-C7-C8 59°; C2-C3-S17-C18 -74°     0.0
2          C2-C3-C4-C5 -176°; C3-C4-C5-C6 -178°; C4-C5-C6-C7 -176°; C5-C6-C7-C8 -68°; C2-C3-S17-C18 140°  9.7
3          C2-C3-C4-C5 -178°; C3-C4-C5-C6 55°; C4-C5-C6-C7 172°; C5-C6-C7-C8 66°; C2-C3-S17-C18 79°       9.9
4          C2-C3-C4-C5 61°; C3-C4-C5-C6 -171°; C4-C5-C6-C7 -54°; C5-C6-C7-C8 -59°; C2-C3-S17-C18 74°      14.5
5          C2-C3-C4-C5 -169°; C3-C4-C5-C6 -179°; C4-C5-C6-C7 -172°; C5-C6-C7-C8 -65°; C2-C3-S17-C18 73°   17.1